Car cut from diamond, C29H36, heated, 1.5 ps at each temperature, computed

temperature (K)	bonds left from before heating	pieces	outcome
300	100%	1	bends but holds
700	100%	1	bends but holds
1100	100%	1	bends but holds
1600	100%	1	bends but holds
2200	100%	1	holds its shape

* * *

Castle cut from zinc oxide, Zn19O19

Root-mean-square spreads of the atoms along three axes (Å): as cut 3.5 × 2.8 × 2.4, relaxed 3.8 × 2.9 × 1.6

Energy released: 32.7 eV, ±2%

* * *

Cross cut from silicon carbide, C4H16Si6, heated, 1.5 ps at each temperature

| temperature (K) | bonds left from before heating | pieces | outcome |
| --- | --- | --- | --- |
| 300 | 100% | 1 | holds its shape |
| 700 | 100% | 1 | holds its shape |
| 1100 | 100% | 1 | holds its shape |
| 1600 | 100% | 1 | holds its shape |
| 2200 | 100% | 1 | holds its shape |

Relaxed (Å):
Si -2.18 -2.18 0.00
C -1.08 -3.25 -1.07
C -1.07 -1.12 1.07
Si -0.01 -4.36 -0.01
Si -0.01 -2.19 -2.18
Si 0.00 -2.19 2.17
Si -0.00 -0.01 -0.00
C 1.07 -3.26 1.06
C 1.07 -1.12 -1.07
Si 2.17 -2.19 -0.01
H -3.04 -1.33 -0.84
H -3.05 -3.03 0.85
H -1.71 -3.88 -1.71
H -1.70 -0.49 1.71
H 0.83 -5.23 -0.86
H -0.85 -5.23 0.84
H 0.84 -3.04 -3.04
H -0.85 -1.34 -3.05
H 0.85 -1.35 3.04
H -0.85 -3.05 3.03
H 0.84 0.86 0.84
H -0.85 0.85 -0.85
H 1.70 -3.90 1.69
H 1.70 -0.48 -1.71
H 3.05 -1.35 0.84
H 3.04 -3.04 -0.87

* * *

Dumbbell cut from magnesium oxide, Mg17O17, heated, 1.5 ps at each temperature

{"temperature (K)": "300", "bonds left from before heating": "100%", "pieces": "1", "outcome": "holds its shape"}
{"temperature (K)": "700", "bonds left from before heating": "100%", "pieces": "1", "outcome": "holds its shape"}
{"temperature (K)": "1100", "bonds left from before heating": "100%", "pieces": "1", "outcome": "holds its shape"}
{"temperature (K)": "1600", "bonds left from before heating": "100%", "pieces": "1", "outcome": "holds its shape"}
{"temperature (K)": "2200", "bonds left from before heating": "91%", "pieces": "1", "outcome": "bends but holds"}

* * *

Snowman cut from silicon, H64Si59, heated, 1.5 ps at each temperature

temperature (K),bonds left from before heating,pieces,outcome
300,100%,1,holds its shape
700,100%,1,holds its shape
1100,100%,1,holds its shape
1600,100%,1,holds its shape
2200,100%,1,holds its shape

* * *

Spiral cut from silver, Ag40

Root-mean-square spreads of the atoms along three axes (Å): as cut 4.6 × 4.0 × 3.7, relaxed 2.7 × 2.3 × 2.1

Energy released: 34.5 eV, error not measured

As cut (Å):
Ag -6.09 -2.06 4.06
Ag -6.07 0.00 2.03
Ag -4.07 -4.07 4.05
Ag -4.10 -2.02 2.04
Ag -4.08 -0.02 4.08
Ag -4.07 2.02 2.01
Ag -4.06 2.04 10.12
Ag -4.09 4.04 4.09
Ag -4.09 4.06 12.16
Ag -2.03 -6.05 4.07
Ag -2.03 4.06 2.04
Ag -2.04 4.06 10.09
Ag -2.01 6.07 0.06
Ag -2.05 6.07 8.11
Ag 0.01 -6.05 6.10
Ag 0.00 -4.06 4.01
Ag 0.02 4.10 0.01
Ag 0.01 6.08 2.04
Ag 0.04 6.08 10.14
Ag 2.03 -6.11 4.05
Ag 2.05 6.08 0.01
Ag 2.02 6.10 8.14
Ag 4.03 -6.06 6.10
Ag 4.06 4.08 -0.03
Ag 4.06 4.05 8.09
Ag 4.03 6.09 2.02
Ag 4.03 6.10 10.14
Ag 6.08 -4.06 6.04
Ag 6.13 -2.06 8.12
Ag 6.09 -0.00 -2.00
Ag 6.09 -0.01 6.05
Ag 6.07 2.03 -0.02
Ag 6.06 2.07 8.12
Ag 6.04 4.04 -2.03
Ag 6.07 6.08 0.02
Ag 6.08 6.07 8.11
Ag 8.12 -2.02 6.08
Ag 8.14 0.02 -0.01
Ag 8.13 0.00 8.08
Ag 8.13 2.03 -2.03

Relaxed (Å):
Ag -3.02 -0.64 4.69
Ag -2.24 1.46 3.17
Ag -0.75 -2.23 4.99
Ag -1.71 -1.25 2.27
Ag -0.52 0.52 5.31
Ag -0.47 1.05 0.99
Ag -2.00 -0.76 7.23
Ag -1.24 3.72 1.85
Ag -0.45 1.44 8.04
Ag 0.64 -3.24 2.75
Ag 0.49 2.15 3.30
Ag -2.69 1.85 6.20
Ag 1.40 3.42 1.03
Ag -1.47 3.79 4.62
Ag 2.09 -2.32 5.00
Ag 0.72 -0.59 3.18
Ag 2.36 0.88 1.43
Ag 0.82 4.93 3.53
Ag -1.22 4.04 7.34
Ag 0.86 -1.40 0.63
Ag 2.96 5.50 1.87
Ag 1.12 5.46 6.25
Ag 0.76 -1.04 7.17
Ag 3.04 3.08 3.68
Ag 0.88 2.82 5.89
Ag 3.42 5.59 4.67
Ag 1.31 3.68 8.45
Ag 3.14 -1.61 2.46
Ag 3.47 -1.27 7.18
Ag 4.58 0.81 3.00
Ag 2.41 0.57 5.00
Ag 5.59 3.10 4.85
Ag 2.37 1.20 7.79
Ag 4.19 2.98 1.16
Ag 5.41 4.87 2.81
Ag 3.45 3.52 6.55
Ag 4.72 -1.29 4.74
Ag 6.83 0.61 4.53
Ag 4.80 1.02 6.40
Ag 6.69 2.46 2.40